**Geometry of CC/N=C\CNC(C)=O, C6H12N2O, computed (isolated molecules, Å, at the energy minimum)**

21
C6H12N2O
H 1.178 -0.740 -1.706
C -0.493 -2.102 -1.547
H -0.158 -2.569 -0.617
H -0.964 -2.880 -2.146
H -2.225 0.383 -0.139
H 1.417 -2.289 -2.536
O 1.360 1.218 0.111
H -1.013 -1.216 1.684
C 0.825 2.872 1.754
N -1.495 -1.064 -1.333
C -0.555 -0.561 0.941
H -0.862 1.036 2.322
H 0.396 -0.991 0.642
H 1.861 2.980 2.067
H 0.173 2.984 2.618
C 0.670 1.543 1.061
C -1.483 -0.408 -0.249
H 0.352 -1.060 -3.230
N -0.286 0.716 1.566
H 0.610 3.661 1.038
C 0.691 -1.513 -2.300

Rotational constants (GHz): 3.139, 0.876, 0.751